Calculated positions (Å), relaxed positions (Å), forces (eV/Å, ±0.009) and work on the way back, half of force times distance (eV), distorted molecules. Atoms in the order of the SMILES, hydrogens last

C=CC/C=C\OCc1ccc(N)cc1

atom  x (Å)  y (Å)  z (Å)  x0 (Å)  y0 (Å)  z0 (Å)  Fx (eV/Å)  Fy (eV/Å)  Fz (eV/Å)  work (eV)
C1    0.06   2.74   -1.37  0.09    2.67    -1.47   -3.42      -4.45      -3.02      0.26
C2    0.91   3.29   -0.55  0.96    3.28    -0.67   2.53       2.96       -7.77      0.51
C3    0.92   3.17   0.77   0.99    3.15    0.83    2.32       -1.60      9.11       0.37
C4    -0.20  2.54   1.56   -0.19   2.46    1.42    -4.84      -5.36      -0.18      0.20
C5    -0.31  1.10   2.00   -0.16   1.23    1.94    7.76       8.13       -3.24      1.21
O6    1.08   0.57   1.99   1.00    0.52    2.04    -5.28      -1.99      0.37       0.27
C7    0.80   -0.98  1.97   0.80    -0.89   2.09    4.77       5.45       10.15      0.85
C8    0.25   -1.39  0.85   0.21    -1.44   0.82    -4.39      -5.12      -0.87      0.23
C9    -0.64  -2.41  0.87   -0.72   -2.47   0.84    2.24       3.59       -12.31     -0.01
C10   -1.36  -2.94  -0.22  -1.24   -3.00   -0.33   4.03       1.61       -2.84      0.35
C11   -0.83  -2.52  -1.54  -0.86   -2.48   -1.57   -0.16      1.01       0.17       0.02
N12   -1.35  -3.09  -2.67  -1.44   -2.95   -2.75   0.87       1.18       -0.95      0.08
C13   0.15   -1.36  -1.63  0.06    -1.43   -1.60   -5.33      -7.28      4.79       0.57
C14   0.51   -1.09  -0.36  0.59    -0.92   -0.42   5.93       9.01       -6.76      1.21
H15   0.19   2.69   -2.49  0.14    2.80    -2.55   -0.18      0.65       1.50       0.00
H16   -0.85  1.82   -1.06  -0.68   2.02    -1.08   2.90       3.17       -0.36      0.57
H17   1.88   4.10   -1.15  1.73    3.91    -1.10   -3.04      -2.61      2.03       0.53
H18   0.97   4.17   1.21   1.07    4.16    1.26    0.84       -0.03      0.25       0.05
H19   1.87   2.48   1.08   1.91    2.63    1.12    -1.73      2.01       -0.43      0.11
H20   -1.31  2.87   1.41   -1.15   2.96    1.41    2.22       0.25       0.33       0.19
H21   -1.18  0.66   2.27   -1.04   0.74    2.33    -1.92      -1.73      1.12       -0.17
H22   1.90   -1.11  2.16   1.79    -1.30   2.28    -1.14      -1.44      -0.11      0.19
H23   0.15   -1.11  3.18   0.15    -1.15   2.94    1.88       -0.25      -3.95      0.48
H24   -1.01  -2.75  1.56   -1.04   -2.88   1.79    -6.01      -6.19      14.39      2.15
H25   -1.86  -3.88  -0.09  -1.97   -3.80   -0.29   -0.71      -0.15      -0.10      0.04
H26   -1.84  -3.93  -2.62  -1.77   -3.90   -2.69   -1.02      -1.51      0.49       -0.08
H27   -0.91  -3.00  -3.58  -0.88   -2.81   -3.57   0.10       0.38       0.67       0.04
H28   0.32   -0.96  -2.52  0.36    -1.01   -2.55   1.29       2.02       -3.33      0.03
H29   1.14   -0.10  -0.49  1.29    -0.10   -0.46   -0.53      -1.71      0.84       -0.03

Sum of the work: 10.20 eV. Energy above the relaxed shape: 10.51 eV

CCCC(=O)/N=C\Oc1ccccc1

atom  x (Å)  y (Å)  z (Å)  x0 (Å)  y0 (Å)  z0 (Å)  Fx (eV/Å)  Fy (eV/Å)  Fz (eV/Å)  work (eV)
C1    3.05   1.53   -1.11  3.03    1.51    -1.14   -0.70      -0.54      -1.23      0.03
C2    3.45   1.77   0.32   3.44    1.74    0.31    0.81       -1.17      0.35       0.01
C3    2.32   1.46   1.31   2.32    1.46    1.29    -0.02      -0.47      -2.10      0.02
C4    2.00   -0.02  1.41   2.00    -0.01   1.42    0.94       0.09       0.21       0.00
O5    2.70   -0.91  1.01   2.68    -0.90   0.98    0.12       -0.04      -0.29      0.00
N6    0.88   -0.31  2.20   0.86    -0.28   2.22    0.99       0.36       0.40       0.00
C7    -0.21  -0.46  1.65   -0.26   -0.45   1.67    -3.94      -0.59      -0.10      0.09
O8    -0.48  -0.30  0.30   -0.46   -0.31   0.33    2.96       0.83       1.47       0.05
C9    -1.62  -0.76  -0.16  -1.66   -0.77   -0.17   -3.01      -1.70      -1.07      0.07
C10   -2.14  -2.03  0.20   -2.15   -2.02   0.18    -0.05      1.46       -0.96      0.02
C11   -3.33  -2.47  -0.38  -3.35   -2.45   -0.38   -0.06      1.07       -0.36      0.01
C12   -4.03  -1.65  -1.28  -4.03   -1.65   -1.29   0.48       -0.45      0.47       0.00
C13   -3.53  -0.40  -1.61  -3.51   -0.41   -1.65   0.85       -0.40      0.36       0.00
C14   -2.30  0.03   -1.08  -2.32   0.04    -1.09   -0.23      0.51       0.12       0.00
H15   2.74   0.48   -1.29  2.73    0.48    -1.29   0.23       0.60       0.14       0.00
H16   3.86   1.75   -1.83  3.84    1.73    -1.82   -0.22      -0.09      0.41       0.01
H17   2.19   2.16   -1.42  2.18    2.15    -1.40   0.40       -0.24      0.28       0.00
H18   3.76   2.80   0.38   3.77    2.78    0.44    0.15       0.09       0.47       0.01
H19   4.32   1.08   0.56   4.29    1.10    0.55    -0.79      0.96       -0.20      0.02
H20   2.56   1.80   2.26   2.56    1.81    2.29    0.37       0.55       1.77       0.03
H21   1.43   1.98   0.99   1.40    1.98    1.00    -0.47      0.20       0.02       0.01
H22   -1.18  -0.69  2.21   -1.15   -0.69   2.25    1.48       0.24       -0.56      0.01
H23   -1.60  -2.64  0.86   -1.60   -2.65   0.86    0.50       -0.67      0.68       0.00
H24   -3.73  -3.42  -0.11  -3.75   -3.42   -0.11   -0.13      -0.56      0.12       0.00
H25   -4.94  -2.01  -1.74  -4.96   -1.99   -1.73   -0.11      0.02       0.05       0.00
H26   -4.06  0.20   -2.30  -4.03   0.22    -2.36   -0.31      0.54       -0.47      0.01
H27   -1.89  1.03   -1.31  -1.89   1.00    -1.34   -0.24      -0.60      0.02       0.01

Sum of the work: 0.44 eV. Energy above the relaxed shape: 0.43 eV

O=C1N[C@H]([N+](=O)[O-])[C@@H]1S

atom  x (Å)  y (Å)  z (Å)  x0 (Å)  y0 (Å)  z0 (Å)  Fx (eV/Å)  Fy (eV/Å)  Fz (eV/Å)  work (eV)
O1    0.02   0.85   2.57   0.04    0.87    2.53    0.29       -0.25      -1.83      0.04
C2    0.16   0.70   1.37   0.16    0.72    1.36    -1.30      1.48       1.67       0.01
N3    -0.43  1.36   0.23   -0.38   1.34    0.25    2.31       -1.95      2.63       0.10
C4    0.18   0.47   -0.65  0.18    0.47    -0.72   0.11       1.35       -3.76      0.13
N5    -0.86  -0.42  -1.35  -0.81   -0.47   -1.36   4.26       0.03       -1.23      0.11
O6    -0.49  -0.91  -2.40  -0.47   -0.94   -2.43   0.42       0.07       -1.09      0.02
O7    -1.82  -0.71  -0.78  -1.83   -0.73   -0.74   -4.27      -0.69      2.61       0.08
C8    0.98   -0.21  0.47   0.98    -0.22   0.43    0.58       1.18       -0.54      0.00
S9    0.90   -1.94  0.68   0.90    -1.98   0.70    0.23       -1.36      0.25       0.03
H10   -1.15  1.99   0.12   -1.13   2.02    0.18    -1.38      1.19       -0.12      0.00
H11   0.69   0.98   -1.55  0.73    0.91    -1.55   -0.34      -1.01      1.29       0.03
H12   2.06   0.09   0.40   2.03    0.05    0.40    -1.01      -0.36      0.19       0.02
H13   -0.39  -2.09  0.99   -0.41   -2.04   0.96    0.09       0.32       -0.07      0.01

Sum of the work: 0.58 eV. Energy above the relaxed shape: 0.52 eV

C=NC(=O)C[N+](=O)[O-]

atom  x (Å)  y (Å)  z (Å)  x0 (Å)  y0 (Å)  z0 (Å)  Fx (eV/Å)  Fy (eV/Å)  Fz (eV/Å)  work (eV)
C1    1.56   -0.49  -1.29  1.56    -0.49   -1.29   -0.17      -0.08      0.10       0.00
N2    0.62   -1.03  -0.64  0.62    -1.03   -0.64   -0.13      -0.16      -1.33      0.00
C3    0.40   -0.64  0.69   0.40    -0.64   0.69    -11.07     3.71       -12.96     0.00
O4    1.06   -0.86  1.49   1.15    -0.89   1.59    12.08      -3.86      14.52      1.33
C5    -0.97  -0.04  0.94   -0.97   -0.04   0.94    -0.65      0.33       -0.34      0.00
N6    -1.26  1.04   -0.06  -1.26   1.04    -0.06   -0.12      -0.08      0.11       0.00
O7    -2.38  1.09   -0.53  -2.38   1.09    -0.53   0.00       0.05       -0.07      0.00
O8    -0.34  1.82   -0.29  -0.34   1.82    -0.29   0.01       0.02       0.00       0.00
H9    2.18   0.30   -0.87  2.18    0.30    -0.87   0.02       0.04       -0.01      0.00
H10   1.76   -0.82  -2.30  1.76    -0.82   -2.30   0.04       0.01       0.00       0.00
H11   -1.75  -0.78  0.85   -1.75   -0.78   0.85    -0.03      0.02       0.00       0.00
H12   -0.97  0.43   1.92   -0.97   0.43    1.92    0.02       -0.01      -0.03      0.00

Sum of the work: 1.33 eV. Energy above the relaxed shape: 1.18 eV

CC(=O)Nc1cccnc1C#N

atom  x (Å)  y (Å)  z (Å)  x0 (Å)  y0 (Å)  z0 (Å)  Fx (eV/Å)  Fy (eV/Å)  Fz (eV/Å)  work (eV)
C1    1.27   -0.21  -3.02  1.27    -0.21   -3.02   -0.02      0.01       -0.04      0.00
C2    1.31   -0.26  -1.52  1.31    -0.26   -1.52   -0.55      0.10       0.33       0.00
O3    2.33   -0.45  -0.89  2.33    -0.45   -0.89   0.28       -0.05      0.05       0.00
N4    0.08   -0.05  -0.93  0.08    -0.05   -0.93   -0.27      0.07       2.20       0.00
C5    -0.24  0.03   0.57   -0.21   0.02    0.43    1.13       -0.28      -7.87      0.57
C6    0.73   -0.15  1.45   0.73    -0.15   1.45    1.41       -0.25      2.85       0.00
C7    0.29   -0.06  2.77   0.29    -0.06   2.77    0.26       -0.04      0.63       0.00
C8    -1.05  0.20   3.04   -1.05   0.20    3.04    0.03       0.00       -0.07      0.00
N9    -1.96  0.37   2.08   -1.96   0.37    2.08    -0.52      0.10       0.29       0.00
C10   -1.54  0.28   0.82   -1.54   0.28    0.82    -1.87      0.37       1.66       0.00
C11   -2.52  0.45   -0.22  -2.52   0.45    -0.22   0.21       -0.04      -0.17      0.00
N12   -3.21  0.58   -1.14  -3.21   0.58    -1.14   0.00       0.00       0.12       0.00
H13   0.36   -0.67  -3.42  0.36    -0.67   -3.42   0.02       0.01       0.00       0.00
H14   1.30   0.83   -3.34  1.30    0.83    -3.34   0.00       0.00       0.00       0.00
H15   2.14   -0.72  -3.41  2.14    -0.72   -3.41   0.01       -0.02      0.00       0.00
H16   -0.70  0.09   -1.55  -0.70   0.09    -1.55   0.03       0.00       0.16       0.00
H17   1.76   -0.35  1.21   1.76    -0.35   1.21    -0.12      0.02       -0.24      0.00
H18   0.99   -0.18  3.58   0.99    -0.18   3.58    -0.04      0.01       0.07       0.00
H19   -1.40  0.28   4.05   -1.40   0.28    4.05    0.00       -0.01      0.02       0.00

Sum of the work: 0.57 eV. Energy above the relaxed shape: 0.58 eV

C[C@H]1CC[C@H](Cl)C1

atom  x (Å)  y (Å)  z (Å)  x0 (Å)  y0 (Å)  z0 (Å)  Fx (eV/Å)  Fy (eV/Å)  Fz (eV/Å)  work (eV)
C1    -1.10  -1.64  -0.89  -1.07   -1.60   -0.90   3.09       2.40       -0.90      0.10
C2    -0.64  -0.11  -0.64  -0.62   -0.19   -0.55   3.47       -7.74      6.81       0.65
C3    -0.80  0.06   1.00   -0.79   0.16    0.95    1.77       11.54      -7.39      0.77
C4    0.54   0.75   1.43   0.57    0.73    1.41    0.87       -2.91      -0.84      0.05
C5    1.24   1.15   0.12   1.28    1.13    0.13    2.70       0.35       1.93       0.06
Cl6   0.66   2.71   -0.40  0.67    2.73    -0.44   -0.55      1.18       -0.47      0.02
C7    0.87   0.10   -0.81  0.87    0.05    -0.85   -0.85      -2.70      -1.49      0.10
H8    -2.11  -1.70  -0.68  -2.13   -1.74   -0.68   -1.84      -0.45      0.13       0.03
H9    -0.82  -1.81  -1.93  -0.91   -1.83   -1.95   -0.58      -0.56      -0.24      0.03
H10   -0.50  -2.33  -0.29  -0.52   -2.34   -0.31   -0.25      0.27       0.07       0.00
H11   -1.15  0.51   -1.15  -1.20   0.52    -1.15   -3.65      4.22       -3.15      0.11
H12   -1.53  0.96   1.02   -1.58   0.90    1.08    0.49       -1.74      0.50       0.05
H13   -1.07  -0.62  1.57   -1.06   -0.72   1.53    -2.67      -7.01      4.93       0.24
H14   1.13   -0.07  1.88   1.17    -0.06   1.88    0.13       0.50       -0.27      0.01
H15   0.54   1.51   2.13   0.48    1.55    2.12    -0.51      1.25       0.95       0.04
H16   2.38   1.29   0.24   2.35    1.25    0.23    -1.73      -0.34      -0.07      0.03
H17   1.01   0.27   -1.86  1.07    0.30    -1.89   0.67       0.71       -0.78      0.04
H18   1.43   -0.86  -0.63  1.44    -0.85   -0.60   -0.57      1.00       0.30       0.01

Sum of the work: 2.34 eV. Energy above the relaxed shape: 2.21 eV